**Computed conformers (gas phase, atoms numbered as in the SMILES, hydrogens last, ±0.1 kcal/mol)**

**C#Cc1cccc(C#C)c1C(=O)O**

conformer: shape, relative energy (kcal/mol)
1: C7-C10-C11-O12 86°; C10-C11-O13-H19 -180°, 0.00
2: C7-C10-C11-O12 43°; C10-C11-O13-H19 -9°, 2.94

**C#Cc1cccc(C(C)(C)C)c1C(C)=O**

1: C6-C7-C8-C9 15°; C7-C12-C13-C14 105°, 0.00
2: C6-C7-C8-C9 64°; C7-C12-C13-C14 97°, 1.64

**C#Cc1cccc(C(C)C)c1C#C**

1: C6-C7-C8-C9 62°, 0.00
2: C6-C7-C8-C9 116°, 1.17

**C#Cc1cccc(C=O)c1C(=O)OC**

1: C6-C7-C8-O9 5°; C7-C10-C11-O12 59°; C10-C11-O13-C14 -176°, 0.00
2: C6-C7-C8-O9 180°; C7-C10-C11-O12 -95°; C10-C11-O13-C14 -177°, 0.08
3: C6-C7-C8-O9 -2°; C7-C10-C11-O12 78°; C10-C11-O13-C14 -1°, 5.73

**C#Cc1cccc(CN)c1S**

1: C6-C7-C8-N9 102°; C7-C8-N9-H18 -55°; C7-C10-S11-H20 178°, 0.00
2: C6-C7-C8-N9 -114°; C7-C8-N9-H18 59°; C7-C10-S11-H20 -28°, 0.18
3: C6-C7-C8-N9 -11°; C7-C8-N9-H18 -73°; C7-C10-S11-H20 -180°, 0.42
4: C6-C7-C8-N9 2°; C7-C8-N9-H18 59°; C7-C10-S11-H20 -180°, 0.71
5: C6-C7-C8-N9 95°; C7-C8-N9-H18 178°; C7-C10-S11-H20 177°, 1.07

**C#Cc1cccc(Cc2ccccc2)c1N(C)C**

1: C6-C7-C8-C9 110°; C7-C8-C9-C10 -50°; C7-C15-N16-C17 111°, 0.00
2: C6-C7-C8-C9 -6°; C7-C8-C9-C10 -85°; C7-C15-N16-C17 -117°, 1.47